**Conformers of CC(=O)OC1=C[C@H](CO)C1 (calculated, gas phase, atoms numbered as in the SMILES, hydrogens last, machine-learned potential, ±0.1 kcal/mol)**

conformer,shape,energy above the lowest (kcal/mol)
1,C1-C2-O4-C5 -179°; C2-O4-C5-C6 4°; C6-C7-C8-O9 -51°; C7-C8-O9-H18 49°,0.00
2,C1-C2-O4-C5 -179°; C2-O4-C5-C6 1°; C6-C7-C8-O9 -171°; C7-C8-O9-H18 -179°,0.79
3,C1-C2-O4-C5 -179°; C2-O4-C5-C6 1°; C6-C7-C8-O9 -174°; C7-C8-O9-H18 61°,0.86
4,C1-C2-O4-C5 -179°; C2-O4-C5-C6 1°; C6-C7-C8-O9 70°; C7-C8-O9-H18 -178°,1.31
5,C1-C2-O4-C5 -179°; C2-O4-C5-C6 -176°; C6-C7-C8-O9 -52°; C7-C8-O9-H18 47°,1.58